**Bond lengths and angles of CC(=N)OCC(F)(F)F, computed (gas phase, atoms numbered as in the SMILES, hydrogens last)**

| bond | length (Å) |
| --- | --- |
| C1-C2 | 1.495 |
| C2=N3 | 1.267 |
| C2-O4 | 1.353 |
| O4-C5 | 1.413 |
| C5-C6 | 1.507 |
| C6-F7 | 1.333 |
| C6-F8 | 1.338 |
| C6-F9 | 1.333 |

| angle | value (degrees) |
| --- | --- |
| C1-C2-N3 | 129.5 |
| C1-C2-O4 | 110.3 |
| N3-C2-O4 | 120.1 |
| C2-O4-C5 | 114.9 |
| O4-C5-C6 | 106.7 |
| C5-C6-F7 | 112.2 |
| C5-C6-F8 | 109.2 |
| C5-C6-F9 | 112.1 |
| F7-C6-F8 | 107.7 |
| F7-C6-F9 | 107.6 |
| F8-C6-F9 | 107.7 |